# Heats of reaction, calculated (gas phase, 298.15 K, from a machine-learned potential, ±0.6 kcal/mol)

| reaction | type | reaction enthalpy (kcal/mol) | ΔG (kcal/mol) |
| --- | --- | --- | --- |
| CSCCCC(C)=O + methane, C = acetaldehyde, CC=O + CCCCSC | exchange of groups with methane | 11.6 | 8.2 |
| C=CNc1ccco1 + 1,3-butadiene, C=CC=C = C1=CCC(Nc2ccco2)CC1 | Diels-Alder reaction with 1,3-butadiene | -37.5 | -21.7 |